Bond dissociation enthalpy by substituent (computed, gas phase, 298.15 K, ±0.02 eV):

substituent: molecule | product | bond dissociation enthalpy (eV)
methylthio: C#Cc1ccccc1SC | C#Cc1[c]cccc1SC + [H] | 4.883
tert-butyl: C#Cc1ccccc1C(C)(C)C | C#Cc1[c]cccc1C(C)(C)C + [H] | 4.917
isopropyl: C#Cc1ccccc1C(C)C | C#Cc1[c]cccc1C(C)C + [H] | 4.926
amino: C#Cc1ccccc1N | C#Cc1[c]cccc1N + [H] | 4.928
aminomethyl: C#Cc1ccccc1CN | C#Cc1[c]cccc1CN + [H] | 4.930
bromo: C#Cc1ccccc1Br | C#Cc1[c]cccc1Br + [H] | 4.940
methoxycarbonyl: C#Cc1ccccc1C(=O)OC | C#Cc1[c]cccc1C(=O)OC + [H] | 4.947
cyano: C#Cc1ccccc1C#N | C#Cc1[c]cccc1C#N + [H] | 4.969

H: methylthiobenzene, CSc1ccccc1 | CSc1c[c]ccc1 + [H] | 4.834
aminomethyl: CSc1cccc(CN)c1 | CSc1c[c]cc(CN)c1 + [H] | 4.864
methoxy: COc1cccc(SC)c1 | COc1c[c]cc(SC)c1 + [H] | 4.869
vinyl: C=Cc1cccc(SC)c1 | C=Cc1c[c]cc(SC)c1 + [H] | 4.880
acetyl: CSc1cccc(C(C)=O)c1 | CSc1c[c]cc(C(C)=O)c1 + [H] | 4.892
methoxycarbonyl: COC(=O)c1cccc(SC)c1 | COC(=O)c1c[c]cc(SC)c1 + [H] | 4.894
fluoro: CSc1cccc(F)c1 | CSc1c[c]cc(F)c1 + [H] | 4.896
methylsulfonyl: CSc1cccc(S(C)(=O)=O)c1 | CSc1c[c]cc(S(C)(=O)=O)c1 + [H] | 4.905

vinyl: C=CCNC(=O)c1cccc(Br)c1 | [CH2]C=C + [NH]C(=O)c1cccc(Br)c1 | 3.467
phenyl: O=C(NCc1ccccc1)c1cccc(Br)c1 | [NH]C(=O)c1cccc(Br)c1 + [CH2]c1ccccc1 | 3.583
dimethylamino: CN(C)CNC(=O)c1cccc(Br)c1 | [CH2]N(C)C + [NH]C(=O)c1cccc(Br)c1 | 3.878
carboxy: O=C(O)CNC(=O)c1cccc(Br)c1 | [CH2]C(=O)O + [NH]C(=O)c1cccc(Br)c1 | 3.948
cyclopropyl: O=C(NCC1CC1)c1cccc(Br)c1 | [NH]C(=O)c1cccc(Br)c1 + [CH2]C1CC1 | 4.014
chloro: O=C(NCCl)c1cccc(Br)c1 | [NH]C(=O)c1cccc(Br)c1 + [CH2]Cl | 4.036
trifluoromethyl: O=C(NCC(F)(F)F)c1cccc(Br)c1 | [NH]C(=O)c1cccc(Br)c1 + [CH2]C(F)(F)F | 4.142
acetoxy: CC(=O)OCNC(=O)c1cccc(Br)c1 | [CH2]OC(C)=O + [NH]C(=O)c1cccc(Br)c1 | 4.254